Conformers, computed (gas phase, atoms numbered as in the SMILES, hydrogens last, from a machine-learned potential, ±0.004 eV)

CO/C=C(/C1CC1)[S@@](C)=O:

conformer	shape	energy above the lowest (eV)
1	C1-O2-C3-C4 157°; C3-C4-C5-C6 -81°; C3-C4-S8-C9 90°	0.000
2	C1-O2-C3-C4 161°; C3-C4-C5-C6 97°; C3-C4-S8-C9 78°	0.022
3	C1-O2-C3-C4 163°; C3-C4-C5-C6 40°; C3-C4-S8-C9 127°	0.044
4	C1-O2-C3-C4 7°; C3-C4-C5-C6 114°; C3-C4-S8-C9 143°	0.117
5	C1-O2-C3-C4 -147°; C3-C4-C5-C6 -35°; C3-C4-S8-C9 -67°	0.145

CO/C=C(\CF)C1CC1:

conformer	shape	energy above the lowest (eV)
1	C1-O2-C3-C4 -160°; C3-C4-C5-F6 123°; C3-C4-C7-C8 30°	0.000
2	C1-O2-C3-C4 161°; C3-C4-C5-F6 -118°; C3-C4-C7-C8 32°	0.014
3	C1-O2-C3-C4 -11°; C3-C4-C5-F6 90°; C3-C4-C7-C8 109°	0.158

CO/C=C(/NC(C)=O)C1CC1:

conformer	shape	energy above the lowest (eV)
1	C1-O2-C3-C4 175°; C3-C4-N5-C6 -1°; C4-N5-C6-C7 179°; C3-C4-C9-C10 -122°	0.000
2	C1-O2-C3-C4 -173°; C3-C4-N5-C6 -4°; C4-N5-C6-C7 180°; C3-C4-C9-C10 -50°	0.001
3	C1-O2-C3-C4 165°; C3-C4-N5-C6 6°; C4-N5-C6-C7 -180°; C3-C4-C9-C10 -143°	0.034
4	C1-O2-C3-C4 167°; C3-C4-N5-C6 120°; C4-N5-C6-C7 170°; C3-C4-C9-C10 114°	0.116
5	C1-O2-C3-C4 165°; C3-C4-N5-C6 126°; C4-N5-C6-C7 173°; C3-C4-C9-C10 116°	0.118

CO/C=C(\NC(C)=O)C1CC1:

conformer	shape	energy above the lowest (eV)
1	C1-O2-C3-C4 -161°; C3-C4-N5-C6 -159°; C4-N5-C6-C7 177°; C3-C4-C9-C10 -30°	0.000
2	C1-O2-C3-C4 -168°; C3-C4-N5-C6 160°; C4-N5-C6-C7 -176°; C3-C4-C9-C10 98°	0.003
3	C1-O2-C3-C4 -160°; C3-C4-N5-C6 156°; C4-N5-C6-C7 -177°; C3-C4-C9-C10 100°	0.004
4	C1-O2-C3-C4 -172°; C3-C4-N5-C6 150°; C4-N5-C6-C7 4°; C3-C4-C9-C10 110°	0.113

CO/C=C(/OC(F)(F)F)C1CC1:

conformer	shape	energy above the lowest (eV)
1	C1-O2-C3-C4 159°; C3-C4-O5-C6 73°; C4-O5-C6-F7 49°; C3-C4-C10-C11 138°	0.000
2	C1-O2-C3-C4 177°; C3-C4-O5-C6 -96°; C4-O5-C6-F7 -55°; C3-C4-C10-C11 -115°	0.029
3	C1-O2-C3-C4 174°; C3-C4-O5-C6 117°; C4-O5-C6-F7 76°; C3-C4-C10-C11 -95°	0.054
4	C1-O2-C3-C4 -168°; C3-C4-O5-C6 -93°; C4-O5-C6-F7 -53°; C3-C4-C10-C11 -29°	0.075
5	C1-O2-C3-C4 -154°; C3-C4-O5-C6 -1°; C4-O5-C6-F7 -61°; C3-C4-C10-C11 115°	0.124

CO/C=C(\OC(F)(F)F)C1CC1:

conformer	shape	energy above the lowest (eV)
1	C1-O2-C3-C4 172°; C3-C4-O5-C6 97°; C4-O5-C6-F7 -180°; C3-C4-C10-C11 34°	0.000
2	C1-O2-C3-C4 169°; C3-C4-O5-C6 -110°; C4-O5-C6-F7 165°; C3-C4-C10-C11 23°	0.008
3	C1-O2-C3-C4 -168°; C3-C4-O5-C6 -117°; C4-O5-C6-F7 -77°; C3-C4-C10-C11 94°	0.009